Calculated electron affinities of radicals (gas phase, 298.15 K, ±2 kJ/mol):

| radical | anion | electron affinity (kJ/mol) |
| --- | --- | --- |
| [O]Cc1cc(-c2ccc([N+](=O)[O-])cc2)n[nH]1 | O=[N+]([O-])c1ccc(-c2cc(C[O-])[nH]n2)cc1 | 292.6 |
| O=[N+]([O-])c1ccc(C2=N[N]C(CO)=C2)cc1 | O=[N+]([O-])c1ccc(-c2cc(CO)[n-]n2)cc1 | 358.6 |
| O=C([CH]Cc1ccccc1)OCC(F)(F)F | O=C([CH-]Cc1ccccc1)OCC(F)(F)F | 217.5 |
| [CH2]S(=O)(=O)c1ccc(Cl)nc1 | [CH2-]S(=O)(=O)c1ccc(Cl)nc1 | 266.4 |
| CS[C](C=O)C=Cc1ccc(N)cc1 | CS[C-](C=O)C=Cc1ccc(N)cc1 | 201.7 |
| CSC(C=O)C=Cc1ccc([NH])cc1 | CSC(C=O)C=Cc1ccc([NH-])cc1 | 206.6 |
| Cc1ccc2cc([S])oc2c1 | Cc1ccc2cc([S-])oc2c1 | 238.6 |
| CN(C)[C]1C(=O)OCC1C1CC1 | CN(C)[C-]1C(=O)OCC1C1CC1 | 131.7 |
| [CH2]C(=O)NC=CCC=O | [CH2-]C(=O)NC=CCC=O | 196.1 |
| CC(=O)[N]C=CCC=O | CC(=O)[N-]C=CCC=O | 267.8 |
| CC(=O)NC=C[CH]C=O | CC(=O)NC=C[CH-]C=O | 212.7 |
| COC(=O)[CH]C=Cc1cccc(Br)c1 | COC(=O)[CH-]C=Cc1cccc(Br)c1 | 208.6 |
| NC[N]S(=O)(=O)CO | NC[N-]S(=O)(=O)CO | 339.6 |
| NCNS(=O)(=O)[CH]O | NCNS(=O)(=O)[CH-]O | 150.4 |
| NCNS(=O)(=O)C[O] | NCNS(=O)(=O)C[O-] | 318.1 |
| [CH2]S(=O)(=O)OC1CCCC1C(N)=O | [CH2-]S(=O)(=O)OC1CCCC1C(N)=O | 277.0 |
| CS(=O)(=O)OC1CCCC1C([NH])=O | CS(=O)(=O)OC1CCCC1C([NH-])=O | 338.5 |
| COC(=O)[C]1CC1C=O | COC(=O)[C-]1CC1C=O | 219.1 |
| COC(=O)C1C[C]1C=O | COC(=O)C1C[C-]1C=O | 202.9 |